**Conformers, calculated (gas phase, atoms numbered as in the SMILES, hydrogens last, from a machine-learned potential, ±0.004 eV)**

CC(=O)O[C@@H](CCC#N)c1ccc(N)cc1

conformer  shape                                                                                        ΔE (eV)
1          C1-C2-O4-C5 180°; C2-O4-C5-C6 100°; O4-C5-C6-C7 -62°; C5-C6-C7-C8 77°; O4-C5-C10-C11 -49°    0.000
2          C1-C2-O4-C5 178°; C2-O4-C5-C6 82°; O4-C5-C6-C7 176°; C5-C6-C7-C8 57°; O4-C5-C10-C11 -51°     0.011
3          C1-C2-O4-C5 176°; C2-O4-C5-C6 161°; O4-C5-C6-C7 -61°; C5-C6-C7-C8 -64°; O4-C5-C10-C11 124°   0.014
4          C1-C2-O4-C5 175°; C2-O4-C5-C6 156°; O4-C5-C6-C7 -178°; C5-C6-C7-C8 178°; O4-C5-C10-C11 -62°  0.015
5          C1-C2-O4-C5 175°; C2-O4-C5-C6 157°; O4-C5-C6-C7 -61°; C5-C6-C7-C8 -179°; O4-C5-C10-C11 124°  0.016

CC(=O)O[C@@H](CCC(=O)O)B(O)O

conformer  shape                                                                                                                      ΔE (eV)
1          C1-C2-O4-C5 178°; C2-O4-C5-C6 -173°; O4-C5-C6-C7 72°; C5-C6-C7-C8 -57°; C6-C7-C8-O9 98°; hydrogen bond O13-H···O9 1.91 Å   0.000
2          C1-C2-O4-C5 178°; C2-O4-C5-C6 160°; O4-C5-C6-C7 177°; C5-C6-C7-C8 56°; C6-C7-C8-O9 -86°; hydrogen bond O13-H···O9 1.92 Å   0.119
3          C1-C2-O4-C5 -176°; C2-O4-C5-C6 174°; O4-C5-C6-C7 -53°; C5-C6-C7-C8 80°; C6-C7-C8-O9 42°                                    0.247
4          C1-C2-O4-C5 -172°; C2-O4-C5-C6 154°; O4-C5-C6-C7 52°; C5-C6-C7-C8 -83°; C6-C7-C8-O9 -36°; hydrogen bond O12-H···O3 1.92 Å  0.250
5          C1-C2-O4-C5 179°; C2-O4-C5-C6 -87°; O4-C5-C6-C7 -59°; C5-C6-C7-C8 179°; C6-C7-C8-O9 106°                                   0.263

CC(=O)O[C@@H](CCCO)B(O)O

conformer  shape                                                                                                                       ΔE (eV)
1          C1-C2-O4-C5 -177°; C2-O4-C5-C6 159°; O4-C5-C6-C7 -62°; C5-C6-C7-C8 -177°; C6-C7-C8-O9 64°; hydrogen bond O11-H···O3 1.89 Å  0.000
2          C1-C2-O4-C5 -178°; C2-O4-C5-C6 165°; O4-C5-C6-C7 -77°; C5-C6-C7-C8 54°; C6-C7-C8-O9 55°                                     0.154
3          C1-C2-O4-C5 179°; C2-O4-C5-C6 -170°; O4-C5-C6-C7 -63°; C5-C6-C7-C8 178°; C6-C7-C8-O9 -62°                                   0.186
4          C1-C2-O4-C5 -172°; C2-O4-C5-C6 156°; O4-C5-C6-C7 58°; C5-C6-C7-C8 177°; C6-C7-C8-O9 65°; hydrogen bond O12-H···O3 1.89 Å    0.210
5          C1-C2-O4-C5 -180°; C2-O4-C5-C6 166°; O4-C5-C6-C7 49°; C5-C6-C7-C8 51°; C6-C7-C8-O9 47°                                      0.217

CC(=O)O[C@@H](CCCO)C1CCC1

conformer  shape                                                                                        ΔE (eV)
1          C1-C2-O4-C5 -180°; C2-O4-C5-C6 124°; O4-C5-C6-C7 -61°; C5-C6-C7-C8 -59°; C6-C7-C8-O9 -57°    0.000
2          C1-C2-O4-C5 179°; C2-O4-C5-C6 139°; O4-C5-C6-C7 -64°; C5-C6-C7-C8 -179°; C6-C7-C8-O9 -61°    0.038
3          C1-C2-O4-C5 -180°; C2-O4-C5-C6 81°; O4-C5-C6-C7 62°; C5-C6-C7-C8 -173°; C6-C7-C8-O9 68°      0.058
4          C1-C2-O4-C5 -180°; C2-O4-C5-C6 134°; O4-C5-C6-C7 -63°; C5-C6-C7-C8 -178°; C6-C7-C8-O9 -179°  0.061
5          C1-C2-O4-C5 -176°; C2-O4-C5-C6 126°; O4-C5-C6-C7 -60°; C5-C6-C7-C8 105°; C6-C7-C8-O9 -69°    0.082

CC(=O)O[C@@H](CCCO)[S@](C)=O

conformer  shape                                                                                                                       ΔE (eV)
1          C1-C2-O4-C5 -178°; C2-O4-C5-C6 147°; O4-C5-C6-C7 -117°; C5-C6-C7-C8 -79°; C6-C7-C8-O9 61°; hydrogen bond O9-H···O12 1.90 Å  0.000
2          C1-C2-O4-C5 -175°; C2-O4-C5-C6 136°; O4-C5-C6-C7 -75°; C5-C6-C7-C8 56°; C6-C7-C8-O9 53°                                     0.032
3          C1-C2-O4-C5 -178°; C2-O4-C5-C6 135°; O4-C5-C6-C7 -63°; C5-C6-C7-C8 -179°; C6-C7-C8-O9 -179°                                 0.067
4          C1-C2-O4-C5 175°; C2-O4-C5-C6 87°; O4-C5-C6-C7 -143°; C5-C6-C7-C8 62°; C6-C7-C8-O9 57°; hydrogen bond O9-H···O3 1.98 Å      0.081
5          C1-C2-O4-C5 177°; C2-O4-C5-C6 115°; O4-C5-C6-C7 -75°; C5-C6-C7-C8 -179°; C6-C7-C8-O9 59°                                    0.097

CC(=O)O[C@@H](CCCO)c1ccc([N+](=O)[O-])cc1

conformer  shape                                                                                                                    ΔE (eV)
1          C1-C2-O4-C5 178°; C2-O4-C5-C6 103°; O4-C5-C6-C7 -65°; C5-C6-C7-C8 -79°; C6-C7-C8-O9 55°; hydrogen bond O9-H···O3 2.01 Å  0.000
2          C1-C2-O4-C5 178°; C2-O4-C5-C6 79°; O4-C5-C6-C7 -161°; C5-C6-C7-C8 62°; C6-C7-C8-O9 52°; hydrogen bond O9-H···O3 2.06 Å   0.016
3          C1-C2-O4-C5 177°; C2-O4-C5-C6 161°; O4-C5-C6-C7 -62°; C5-C6-C7-C8 -177°; C6-C7-C8-O9 63°                                 0.062
4          C1-C2-O4-C5 177°; C2-O4-C5-C6 160°; O4-C5-C6-C7 178°; C5-C6-C7-C8 58°; C6-C7-C8-O9 52°                                   0.096
5          C1-C2-O4-C5 177°; C2-O4-C5-C6 159°; O4-C5-C6-C7 -64°; C5-C6-C7-C8 -179°; C6-C7-C8-O9 -179°                               0.100